**Computed enthalpies of isomers of C15H21NOS (isolated molecules, 298.15 K, machine-learned potential, ±1.2 kJ/mol)**

isomer                               relative enthalpy (kJ/mol)
c1ccc(CS[C@@]23CCCO[C@H]2CCCN3)cc1   0
c1ccc(CS[C@@]23CCCO[C@@H]2CCCN3)cc1  23